Conformers, calculated (gas phase, atoms numbered as in the SMILES, hydrogens last, machine-learned potential, ±0.1 kcal/mol)

O=C(CCl)C[C@@H](O)S

| conformer | shape | relative energy (kcal/mol) |
| --- | --- | --- |
| 1 | O1-C2-C3-Cl4 134°; O1-C2-C5-C6 35°; C2-C5-C6-O7 -59°; C5-C6-O7-H14 51°; C5-C6-S8-H15 -179°; hydrogen bond O7-H···O1 1.98 Å | 0.00 |
| 2 | O1-C2-C3-Cl4 145°; O1-C2-C5-C6 16°; C2-C5-C6-O7 -63°; C5-C6-O7-H14 61°; C5-C6-S8-H15 -63°; hydrogen bond O7-H···O1 2.11 Å | 0.01 |
| 3 | O1-C2-C3-Cl4 123°; O1-C2-C5-C6 71°; C2-C5-C6-O7 59°; C5-C6-O7-H14 174°; C5-C6-S8-H15 -57° | 0.12 |
| 4 | O1-C2-C3-Cl4 -117°; O1-C2-C5-C6 28°; C2-C5-C6-O7 -58°; C5-C6-O7-H14 55°; C5-C6-S8-H15 178°; hydrogen bond O7-H···O1 2.01 Å | 0.52 |
| 5 | O1-C2-C3-Cl4 120°; O1-C2-C5-C6 -31°; C2-C5-C6-O7 168°; C5-C6-O7-H14 171°; C5-C6-S8-H15 -57° | 1.18 |

O=C(CCl)CCO

| conformer | shape | relative energy (kcal/mol) |
| --- | --- | --- |
| 1 | O1-C2-C3-Cl4 152°; O1-C2-C5-C6 4°; C2-C5-C6-O7 61°; C5-C6-O7-H14 -70°; hydrogen bond O7-H···O1 2.22 Å | 0.00 |
| 2 | O1-C2-C3-Cl4 122°; O1-C2-C5-C6 72°; C2-C5-C6-O7 61°; C5-C6-O7-H14 -175° | 1.70 |
| 3 | O1-C2-C3-Cl4 134°; O1-C2-C5-C6 128°; C2-C5-C6-O7 -49°; C5-C6-O7-H14 -63° | 1.74 |
| 4 | O1-C2-C3-Cl4 -119°; O1-C2-C5-C6 6°; C2-C5-C6-O7 -179°; C5-C6-O7-H14 -180° | 2.70 |
| 5 | O1-C2-C3-Cl4 3°; O1-C2-C5-C6 3°; C2-C5-C6-O7 -179°; C5-C6-O7-H14 179° | 3.27 |